Calculated bonds broken and formed (gas phase, 298.15 K, bond dissociation enthalpies in kcal/mol, ±0.5 kcal/mol):

O=Cc1cccnc1O + hydrogen bromide (Br) → O=Cc1cccnc1Br + water (O)
Broken: C-O in O=Cc1cccnc1O 116.7, Br-H in hydrogen bromide (Br) 87.2
Formed: C-Br in O=Cc1cccnc1Br 75.9, O-H in water (O) 118.6
ΔH = 203.9 - 194.5 = 9.4 kcal/mol

O=Cc1cccnc1S + methane (C) → Cc1ncccc1C=O + hydrogen sulfide (S)
Broken: C-S in O=Cc1cccnc1S 84.7, C-H in methane (C) 104.7
Formed: C-C in Cc1ncccc1C=O 99.0, S-H in hydrogen sulfide (S) 90.9
ΔH = 189.4 - 189.9 = -0.5 kcal/mol

O=[N+]([O-])c1cccnc1Cc1ccccc1 + bromine (BrBr) → O=[N+]([O-])c1cc(Br)cnc1Cc1ccccc1 + hydrogen bromide (Br)
Broken: C-H in O=[N+]([O-])c1cccnc1Cc1ccccc1 114.2, Br-Br in bromine (BrBr) 46.0
Formed: C-Br in O=[N+]([O-])c1cc(Br)cnc1Cc1ccccc1 81.6, H-Br in hydrogen bromide (Br) 87.2
ΔH = 160.2 - 168.8 = -8.6 kcal/mol